**Calculated reaction thermochemistry (gas phase, 298.15 K, from a machine-learned potential, ±0.7 kcal/mol)**

reaction: type | heat of reaction (kcal/mol) | Gibbs energy of reaction (kcal/mol) | log10 K
Fc1cccc(F)c1-c1ccccc1 + nitric acid, O[N+](=O)[O-] ⇌ O=[N+]([O-])c1cccc(-c2c(F)cccc2F)c1 + water, O: nitration of the aromatic ring with nitric acid | -30.2 | -29.0 | 21.3
Fc1cccc(F)c1-c1ccccc1 + chlorine, ClCl ⇌ Fc1cccc(F)c1-c1cccc(Cl)c1 + hydrogen chloride, Cl: chlorination of the aromatic ring | -29.2 | -29.0 | 21.2
Fc1cccc(F)c1-c1ccccc1 + chlorine, ClCl ⇌ Fc1cc(Cl)cc(F)c1-c1ccccc1 + hydrogen chloride, Cl: chlorination of the aromatic ring | -28.0 | -27.4 | 20.1
Fc1cccc(F)c1-c1ccccc1 + nitric acid, O[N+](=O)[O-] ⇌ O=[N+]([O-])c1ccc(F)c(-c2ccccc2)c1F + water, O: nitration of the aromatic ring with nitric acid | -22.8 | -21.8 | 16.0
N#Cc1c(N)cccc1C(N)=O + chlorine, ClCl ⇌ N#Cc1c(N)ccc(Cl)c1C(N)=O + hydrogen chloride, Cl: chlorination of the aromatic ring | -24.5 | -24.2 | 17.7
N#Cc1c(N)cccc1C(N)=O + methane, C ⇌ Cc1cccc(N)c1C#N + formamide, NC=O: exchange of groups with methane | 5.2 | 2.2 | -1.6
N#Cc1c(N)cccc1C(N)=O + water, O ⇌ NC(=O)c1cccc(N)c1C(N)=O: addition of water to the C≡N bond | -18.4 | -6.5 | 4.8
N#Cc1c(N)cccc1C(N)=O + methane, C ⇌ hydrogen cyanide, C#N + Cc1c(N)cccc1C(N)=O: exchange of groups with methane | 10.7 | 10.2 | -7.5
N#Cc1c(S)cccc1S + chlorine, ClCl ⇌ N#Cc1c(S)cc(Cl)cc1S + hydrogen chloride, Cl: chlorination of the aromatic ring | -28.3 | -27.8 | 20.4
N#Cc1c(S)cccc1S + nitric acid, O[N+](=O)[O-] ⇌ N#Cc1c(S)cc([N+](=O)[O-])cc1S + water, O: nitration of the aromatic ring with nitric acid | -27.1 | -25.7 | 18.8
N#Cc1c(S)cccc1S + water, O ⇌ NC(=O)c1c(S)cccc1S: addition of water to the C≡N bond | -14.6 | -3.5 | 2.6
N#Cc1c(S)cccc1S + chlorine, ClCl ⇌ N#Cc1c(S)ccc(Cl)c1S + hydrogen chloride, Cl: chlorination of the aromatic ring | -27.7 | -27.3 | 20.0